Computed conformers of C=Cc1ccccc1CCc1cnc2nsnc2c1 (isolated molecules, atoms numbered as in the SMILES, hydrogens last, from a machine-learned potential, ±0.4 kJ/mol)

{"conformer": "1", "shape": "C1-C2-C3-C4 -34°; C7-C8-C9-C10 83°; C8-C9-C10-C11 63°; C9-C10-C11-C12 -86°", "relative_energy_kj_per_mol": 0.0}
{"conformer": "2", "shape": "C1-C2-C3-C4 31°; C7-C8-C9-C10 -105°; C8-C9-C10-C11 58°; C9-C10-C11-C12 79°", "relative_energy_kj_per_mol": 3.0}
{"conformer": "3", "shape": "C1-C2-C3-C4 -32°; C7-C8-C9-C10 103°; C8-C9-C10-C11 -60°; C9-C10-C11-C12 -83°", "relative_energy_kj_per_mol": 3.1}
{"conformer": "4", "shape": "C1-C2-C3-C4 31°; C7-C8-C9-C10 -103°; C8-C9-C10-C11 57°; C9-C10-C11-C12 -89°", "relative_energy_kj_per_mol": 3.9}
{"conformer": "5", "shape": "C1-C2-C3-C4 -32°; C7-C8-C9-C10 103°; C8-C9-C10-C11 -55°; C9-C10-C11-C12 90°", "relative_energy_kj_per_mol": 3.9}